## Computed electron affinities of radicals (isolated molecules, 298.15 K, from a machine-learned potential, ±0.5 kcal/mol)

radical	anion	electron affinity (kcal/mol)
CC(=O)c1cnccc1C[NH]	CC(=O)c1cnccc1C[NH-]	35.5
[CH2]C(=O)c1cnccc1CN	[CH2-]C(=O)c1cnccc1CN	57.8